Distorted molecules, calculated positions (Å) and forces (kcal/mol/Å, ±0.2). Atoms in the order of the SMILES, hydrogens last

## C=C(C)c1cccc(/C=C/[S@@](C)=O)c1

Energy above the relaxed shape: 94.9 kcal/mol

Positions:
C1 -0.242 -4.126 -1.539
C2 -0.123 -2.915 -1.536
C3 0.089 -2.169 -2.995
C4 -0.070 -2.035 -0.453
C5 0.429 -2.578 0.897
C6 0.409 -1.722 1.988
C7 0.233 -0.335 1.887
C8 -0.181 0.200 0.539
C9 -0.436 1.662 0.373
C10 -0.617 2.653 1.352
S11 -1.038 4.204 0.942
C12 0.469 4.918 1.434
O13 -1.113 4.321 -0.541
C14 -0.340 -0.724 -0.547
H15 -0.284 -4.594 -0.656
H16 -0.456 -4.977 -2.495
H17 0.131 -2.982 -3.826
H18 1.034 -1.755 -2.946
H19 -0.900 -1.499 -3.214
H20 0.717 -3.613 0.849
H21 0.751 -2.210 2.903
H22 0.215 0.416 2.761
H23 -0.689 1.943 -0.566
H24 -0.334 2.538 2.467
H25 0.520 6.059 1.032
H26 1.338 4.574 0.810
H27 0.721 4.796 2.440
H28 -0.624 -0.239 -1.433

Forces:
C1 -39.0 -236.2 -98.5
C2 25.5 194.7 -142.3
C3 -105.9 -60.0 2.5
C4 48.3 -38.4 123.7
C5 -47.4 54.1 -82.8
C6 30.7 -16.9 10.3
C7 -41.7 42.4 -52.5
C8 23.0 -20.0 77.1
C9 -7.3 -7.3 97.4
C10 49.1 -110.2 14.9
S11 -33.5 48.0 -33.9
C12 57.6 79.7 -77.5
O13 0.7 -1.9 11.6
C14 6.2 71.3 43.2
H15 -9.7 -48.1 72.7
H16 23.7 72.0 60.7
H17 -6.0 30.2 35.3
H18 34.3 39.5 -2.6
H19 67.1 -26.9 9.0
H20 2.3 -2.1 16.4
H21 -5.5 13.2 3.3
H22 7.1 -38.1 -32.1
H23 -15.1 23.1 -65.8
H24 -16.5 -1.3 -43.6
H25 -17.5 -53.2 36.0
H26 -21.9 -13.4 10.9
H27 1.1 2.5 36.9
H28 -9.7 3.0 -30.1

## C#CC[C@@H](C=O)/C=C/Br

Energy above the relaxed shape: 138.6 kcal/mol

Positions:
C1 -3.092 0.021 0.222
C2 -1.970 0.055 -0.417
C3 -0.659 0.187 -1.210
C4 0.364 -0.459 -0.306
C5 1.594 -0.318 -1.307
O6 1.846 0.049 -2.389
C7 0.736 0.481 0.833
C8 0.868 0.164 2.176
Br9 1.060 0.931 3.655
H10 -3.936 0.027 0.596
H11 -0.660 -0.165 -2.227
H12 -0.677 1.438 -1.552
H13 0.206 -1.272 -0.025
H14 2.706 -0.703 -0.731
H15 1.064 1.465 0.642
H16 0.480 -1.127 2.103

Forces:
C1 312.6 3.8 -159.7
C2 -116.9 1.0 34.0
C3 -94.9 74.4 23.8
C4 110.9 369.7 -143.2
C5 124.0 -79.8 118.0
O6 -43.9 29.6 -54.2
C7 20.1 -2.1 65.4
C8 -76.3 -187.0 -191.7
Br9 20.2 62.9 102.0
H10 -175.1 -0.7 83.0
H11 -9.2 -23.3 -2.0
H12 22.5 -76.1 40.7
H13 -58.6 -296.8 89.8
H14 -63.2 14.9 -13.3
H15 -1.2 28.2 -24.6
H16 28.9 81.4 32.0